Computed conformers (gas phase, atoms numbered as in the SMILES, hydrogens last, ±0.1 kcal/mol):

**OCc1ccc([SiH3])cc1**

conformer: shape | relative energy (kcal/mol)
- 1: H10-O1-C2-C3 -57°; O1-C2-C3-C4 138° | 0.00
- 2: H10-O1-C2-C3 179°; O1-C2-C3-C4 178° | 0.79

**Sc1ccc(C2CC2)cc1**

- 1: H11-S1-C2-C3 3°; C4-C5-C6-C7 36° | 0.00
- 2: H11-S1-C2-C3 3°; C4-C5-C6-C7 130° | 0.79